## Acidities, calculated (gas phase, 298.15 K, ±0.02 eV)

### NCC(CO)B(O)O

ion formed	atom	deprotonation enthalpy (eV)
NCC(CO)B([O-])O	O	15.677

### OC1CCC1

ion formed	atom	deprotonation enthalpy (eV)
[O-]C1CCC1	O	16.173

### C=CCC(=NO)C(F)F

ion formed	atom	deprotonation enthalpy (eV)
C=CCC(=N[O-])C(F)F	O	15.016

### COCOC(=O)CCN

ion formed	atom	deprotonation enthalpy (eV)
COCOC(=O)[CH-]CN	C	15.771
COCOC(=O)CC[NH-]	N	16.754

### [O-][O+]=CB(O)O

ion formed	atom	deprotonation enthalpy (eV)
[O-][O+]=CB([O-])O	O	14.878

### N#CC1CNC1=O

ion formed	atom	deprotonation enthalpy (eV)
N#CC1C[N-]C1=O	N	14.857
N#C[C-]1CNC1=O	C	14.955

### CN(C)COCCN

ion formed	atom	deprotonation enthalpy (eV)
CN(C)COCC[NH-]	N	16.979

### C=CCC(=O)COC

ion formed	atom	deprotonation enthalpy (eV)
C=C[CH-]C(=O)COC	C	15.160
C=CCC(=O)[CH-]OC	C	15.678